Conformers of Fc1ccc(C=C=CC[SiH3])cc1 (calculated, gas phase, atoms numbered as in the SMILES, hydrogens last, ±0.4 kJ/mol)

conformer: shape | energy above the lowest (kJ/mol)
1: C4-C5-C6-C7 2°; C7-C8-C9-Si10 105° | 0.0
2: C4-C5-C6-C7 0°; C7-C8-C9-Si10 104° | 1.0